Bonds broken and formed, computed (gas phase, 298.15 K, bond dissociation enthalpies in kcal/mol, ±0.5 kcal/mol)

NC(=O)C1COC(S)C1 + [H][H] -> SC1CCCO1 + NC=O
Broken: C-C in NC(=O)C1COC(S)C1 85.1, H-H in [H][H] 104.1
Formed: C-H in SC1CCCO1 98.0, C-H in NC=O 93.8
ΔH = 189.2 - 191.8 = -2.6 kcal/mol